Distorted molecules, calculated positions (Å) and forces (eV/Å, ±0.009). Atoms in the order of the SMILES, hydrogens last

**[O-]/[O+]=C\c1cccs1**

Energy above the relaxed shape: 3.195 eV

12
positions, forces
O 0.588 -1.307 2.635 1.435 -1.279 -0.341
O -0.215 -0.322 2.831 -2.133 1.497 -0.664
C -0.707 0.274 1.676 -0.419 -1.284 10.670
C -0.224 0.101 0.580 4.607 -2.755 -13.042
C -0.629 0.803 -0.664 3.509 -3.342 1.394
C 0.116 0.330 -1.723 0.384 -2.492 -4.945
C 0.872 -0.911 -1.723 -2.008 2.994 7.038
S 1.007 -1.254 0.152 -1.672 1.139 -1.472
H -1.251 1.053 1.939 -2.810 3.189 1.145
H -1.252 1.607 -0.735 -1.590 1.831 0.080
H -0.019 0.542 -2.839 -0.296 0.966 1.776
H 1.633 -1.398 -2.225 0.994 -0.463 -1.638

**NC[C@@H](CCCO)C1CC1**

Energy above the relaxed shape: 0.944 eV

27
positions, forces
N -2.150 -0.134 -1.118 0.075 0.108 -0.282
C -1.477 0.089 0.170 0.211 0.055 0.116
C -0.351 -0.922 0.384 0.032 -0.042 -0.001
C 0.559 -1.160 -0.832 0.047 0.040 -0.019
C 1.500 -0.038 -1.275 0.019 0.008 0.002
C 0.830 1.183 -1.898 -0.441 -0.208 -0.139
O -0.091 0.853 -2.916 -3.587 -1.838 1.897
C 0.476 -0.641 1.623 -0.013 0.021 -0.011
C 0.939 0.736 2.011 0.000 -0.014 0.013
C -0.070 0.013 2.862 -0.028 0.015 0.024
H -2.497 -1.085 -1.163 0.040 -0.033 -0.074
H -2.960 0.469 -1.190 -0.003 0.030 -0.035
H -2.170 0.013 1.011 -0.062 -0.019 -0.082
H -1.094 1.108 0.161 -0.006 0.002 -0.030
H -0.852 -1.883 0.562 -0.014 -0.010 0.010
H 1.178 -2.027 -0.587 -0.018 -0.010 0.022
H -0.048 -1.460 -1.686 0.010 -0.004 -0.034
H 2.172 -0.463 -2.024 -0.019 -0.002 0.009
H 2.120 0.290 -0.439 0.042 -0.021 0.038
H 0.349 1.794 -1.128 0.049 0.059 0.100
H 1.594 1.807 -2.359 0.104 0.055 -0.020
H -1.093 0.335 -2.345 3.564 1.805 -1.474
H 1.201 -1.422 1.815 -0.007 0.002 -0.011
H 0.591 1.578 1.432 0.002 0.005 -0.011
H 1.944 0.840 2.392 -0.011 0.002 -0.014
H 0.252 -0.370 3.818 -0.010 -0.001 -0.003
H -1.085 0.382 2.847 0.021 -0.003 0.009